Conformers, calculated (gas phase, atoms numbered as in the SMILES, hydrogens last, from a machine-learned potential, ±0.4 kJ/mol)

**C=CO[C@H](/C=C/[S@](C)=O)[Si](C)(C)C**

conformer,shape,ΔE (kJ/mol)
1,C1-C2-O3-C4 5°; C2-O3-C4-C5 -79°; O3-C4-C5-C6 -11°; C5-C6-S7-C8 119°; O3-C4-Si10-C11 60°,0.0
2,C1-C2-O3-C4 175°; C2-O3-C4-C5 -75°; O3-C4-C5-C6 -10°; C5-C6-S7-C8 119°; O3-C4-Si10-C11 -60°,3.4
3,C1-C2-O3-C4 3°; C2-O3-C4-C5 -78°; O3-C4-C5-C6 -16°; C5-C6-S7-C8 -126°; O3-C4-Si10-C11 58°,6.6

**C=CO[C@H](/C=C/[S@@](C)=O)[Si](C)(C)C**

conformer,shape,ΔE (kJ/mol)
1,C1-C2-O3-C4 5°; C2-O3-C4-C5 -78°; O3-C4-C5-C6 -13°; C5-C6-S7-C8 -116°; O3-C4-Si10-C11 -63°,0.0
2,C1-C2-O3-C4 174°; C2-O3-C4-C5 -75°; O3-C4-C5-C6 -12°; C5-C6-S7-C8 -117°; O3-C4-Si10-C11 180°,4.0
3,C1-C2-O3-C4 1°; C2-O3-C4-C5 -73°; O3-C4-C5-C6 152°; C5-C6-S7-C8 -118°; O3-C4-Si10-C11 -56°,6.8
4,C1-C2-O3-C4 -3°; C2-O3-C4-C5 -144°; O3-C4-C5-C6 -9°; C5-C6-S7-C8 -117°; O3-C4-Si10-C11 -60°,7.9
5,C1-C2-O3-C4 -167°; C2-O3-C4-C5 -129°; O3-C4-C5-C6 -8°; C5-C6-S7-C8 -117°; O3-C4-Si10-C11 -61°,10.4

**C=CO[C@H](/C=C\[S@](C)=O)[Si](C)(C)C**

conformer,shape,ΔE (kJ/mol)
1,C1-C2-O3-C4 0°; C2-O3-C4-C5 -74°; O3-C4-C5-C6 153°; C5-C6-S7-C8 -125°; O3-C4-Si10-C11 -173°,0.0
2,C1-C2-O3-C4 168°; C2-O3-C4-C5 -74°; O3-C4-C5-C6 145°; C5-C6-S7-C8 125°; O3-C4-Si10-C11 175°,2.6
3,C1-C2-O3-C4 5°; C2-O3-C4-C5 -82°; O3-C4-C5-C6 -10°; C5-C6-S7-C8 -99°; O3-C4-Si10-C11 59°,7.4

**C=CO[C@H](/C=C\[S@@](C)=O)[Si](C)(C)C**

conformer,shape,ΔE (kJ/mol)
1,C1-C2-O3-C4 -2°; C2-O3-C4-C5 -78°; O3-C4-C5-C6 154°; C5-C6-S7-C8 -127°; O3-C4-Si10-C11 -59°,0.0
2,C1-C2-O3-C4 0°; C2-O3-C4-C5 -74°; O3-C4-C5-C6 146°; C5-C6-S7-C8 132°; O3-C4-Si10-C11 -61°,3.2
3,C1-C2-O3-C4 6°; C2-O3-C4-C5 -79°; O3-C4-C5-C6 -30°; C5-C6-S7-C8 110°; O3-C4-Si10-C11 60°,6.3

**C=CO[C@H](/C=C/[S@](C)=O)c1ccc([N+](=O)[O-])cc1**

conformer,shape,ΔE (kJ/mol)
1,C1-C2-O3-C4 -3°; C2-O3-C4-C5 -165°; O3-C4-C5-C6 -1°; C5-C6-S7-C8 117°; O3-C4-C10-C11 -149°,0.0
2,C1-C2-O3-C4 8°; C2-O3-C4-C5 -81°; O3-C4-C5-C6 -8°; C5-C6-S7-C8 116°; O3-C4-C10-C11 -149°,3.8
3,C1-C2-O3-C4 -3°; C2-O3-C4-C5 -166°; O3-C4-C5-C6 124°; C5-C6-S7-C8 117°; O3-C4-C10-C11 -150°,5.3
4,C1-C2-O3-C4 -168°; C2-O3-C4-C5 -169°; O3-C4-C5-C6 -2°; C5-C6-S7-C8 116°; O3-C4-C10-C11 -150°,5.5
5,C1-C2-O3-C4 -165°; C2-O3-C4-C5 -170°; O3-C4-C5-C6 -2°; C5-C6-S7-C8 117°; O3-C4-C10-C11 -142°,5.7

**C=CO[C@H](/C=C/[S@@](C)=O)c1ccc([N+](=O)[O-])cc1**

conformer,shape,ΔE (kJ/mol)
1,C1-C2-O3-C4 -3°; C2-O3-C4-C5 -165°; O3-C4-C5-C6 -2°; C5-C6-S7-C8 -119°; O3-C4-C10-C11 33°,0.0
2,C1-C2-O3-C4 -4°; C2-O3-C4-C5 -162°; O3-C4-C5-C6 -129°; C5-C6-S7-C8 -117°; O3-C4-C10-C11 32°,2.5
3,C1-C2-O3-C4 7°; C2-O3-C4-C5 -80°; O3-C4-C5-C6 -8°; C5-C6-S7-C8 -119°; O3-C4-C10-C11 -141°,3.2
4,C1-C2-O3-C4 1°; C2-O3-C4-C5 -75°; O3-C4-C5-C6 141°; C5-C6-S7-C8 -116°; O3-C4-C10-C11 39°,7.5